Heats of reaction (calculated, gas phase, 298.15 K, ±0.7 kcal/mol):

reaction	heat of reaction (kcal/mol)
CC(C)CC(=O)N(C)CCN + chlorine, ClCl -> CN(CCN)C(=O)CC(C)(C)Cl + hydrogen chloride, Cl	-33.4
CC(C)CC(=O)N(C)CCO + chlorine, ClCl -> CC(C)CC(=O)N(C)CC(O)Cl + hydrogen chloride, Cl	-36.1
CC(C)CC(=O)N(C)CCc1ccccc1 + nitric acid, O[N+](=O)[O-] -> CC(C)CC(=O)N(C)CCc1ccc([N+](=O)[O-])cc1 + water, O	-29.8
CC(C)CC(=O)N(C)CCl + water, O -> CC(C)CC(=O)N(C)CO + hydrogen chloride, Cl	2.5
CC(C)CC(=O)N(C)CO + chlorine, ClCl -> CC(C)C(Cl)C(=O)N(C)CO + hydrogen chloride, Cl	-27.7
CC(C)CC(=O)N(C)CS + methane, C -> CC(=O)N(C)CS + isobutane, CC(C)C	2.6
CC(C)CC(=O)N(C)CS(C)(=O)=O + chlorine, ClCl -> CC(C)CC(=O)N(C)CS(=O)(=O)CCl + hydrogen chloride, Cl	-22.6
CC(C)CC(=O)N(C)C[N+](=O)[O-] + chlorine, ClCl -> CC(C)CC(=O)N(CCl)C[N+](=O)[O-] + hydrogen chloride, Cl	-28.8